Computed conformers (isolated molecules, atoms numbered as in the SMILES, hydrogens last, ±0.1 kcal/mol):

**NN[C@@H]1CN[C@@]2(OC(=O)[C@H]3CCCCNC3)CCC[C@H]2C1**

conformer,shape,ΔE (kcal/mol)
1,H22-N1-N2-C3 88°; N1-N2-C3-C4 -76°; N5-C6-O7-C8 56°; C6-O7-C8-O9 4°; O7-C8-C10-C11 76°; N2 on C3 equatorial; O7 on C6 axial; C17 on C6 equatorial; C19 on C20 axial; hydrogen bond N5-H···O9 2.25 Å,0.00
2,H22-N1-N2-C3 -85°; N1-N2-C3-C4 -63°; N5-C6-O7-C8 58°; C6-O7-C8-O9 -2°; O7-C8-C10-C11 169°; hydrogen bond N5-H···O9 2.20 Å,2.20
3,H22-N1-N2-C3 -88°; N1-N2-C3-C4 -73°; N5-C6-O7-C8 -177°; C6-O7-C8-O9 -4°; O7-C8-C10-C11 165°; N2 on C3 equatorial; O7 on C6 axial; C17 on C6 equatorial; C19 on C20 axial,3.32
4,H22-N1-N2-C3 -158°; N1-N2-C3-C4 -166°; N5-C6-O7-C8 59°; C6-O7-C8-O9 3°; O7-C8-C10-C11 76°; hydrogen bond N5-H···O9 2.23 Å,3.61
5,H22-N1-N2-C3 88°; N1-N2-C3-C4 60°; N5-C6-O7-C8 -179°; C6-O7-C8-O9 1°; O7-C8-C10-C11 91°; N2 on C3 equatorial; O7 on C6 axial; C17 on C6 equatorial; C19 on C20 axial,5.41

**NN[C@@H]1CN[C@]2(OC(=O)[C@@H]3CCCCNC3)CCC[C@@H]2C1**

conformer,shape,ΔE (kcal/mol)
1,H22-N1-N2-C3 -30°; N1-N2-C3-C4 -69°; N5-C6-O7-C8 -59°; C6-O7-C8-O9 3°; O7-C8-C10-C11 -51°; hydrogen bond N5-H···O9 2.29 Å,0.00
2,H22-N1-N2-C3 -30°; N1-N2-C3-C4 -69°; N5-C6-O7-C8 -57°; C6-O7-C8-O9 -5°; O7-C8-C10-C11 112°; hydrogen bond N5-H···O9 2.30 Å,0.99
3,H22-N1-N2-C3 -152°; N1-N2-C3-C4 -66°; N5-C6-O7-C8 -59°; C6-O7-C8-O9 0°; O7-C8-C10-C11 -168°; N2 on C3 axial; O7 on C6 axial; C17 on C6 equatorial; C19 on C20 axial; hydrogen bond N5-H···O9 2.24 Å,1.87
4,H22-N1-N2-C3 154°; N1-N2-C3-C4 -70°; N5-C6-O7-C8 -62°; C6-O7-C8-O9 0°; O7-C8-C10-C11 -160°; N2 on C3 axial; O7 on C6 axial; C17 on C6 equatorial; C19 on C20 axial,3.84
5,H22-N1-N2-C3 75°; N1-N2-C3-C4 -71°; N5-C6-O7-C8 -57°; C6-O7-C8-O9 0°; O7-C8-C10-C11 163°; hydrogen bond N5-H···O9 2.27 Å,3.94